**Calculated heats of reaction (gas phase, 298.15 K, ±0.02 to 0.06 eV)**

reaction: type, reaction enthalpy (eV), ΔG (eV)
CNC(C(C)(c1cn[nH]n1)C(N)C(C)(C)Cl)S(C)(=O)=O + hydrogen chloride (Cl) -> CNC(C(C)(c1cn[nH]n1)C(N)C(C)C)S(C)(=O)=O + chlorine (ClCl): reverse of the chlorination of a saturated carbon, 1.108, 1.033
CNC(C(C)(c1n[nH]nc1[N+](=O)[O-])C(N)C(C)C)S(C)(=O)=O + water (O) -> CNC(C(C)(c1cn[nH]n1)C(N)C(C)C)S(C)(=O)=O + nitric acid (O[N+](=O)[O-]): reverse of the nitration of the aromatic ring with nitric acid, 0.824, 0.718
ethane (CC) + CNC(C(N)=O)C(C)c1n[nH]cc1NC(=O)Nc1ccncn1 -> CNC(C(N)=O)C(C)(C)c1n[nH]cc1NC(=O)Nc1ccncn1 + methane (C): reverse of the exchange of groups with methane, -0.155, -0.094
CNC(C(N)=O)C(C)(C)c1n[nH]cc1NC(=O)Nc1ccnc([N+](=O)[O-])n1 + water (O) -> CNC(C(N)=O)C(C)(C)c1n[nH]cc1NC(=O)Nc1ccncn1 + nitric acid (O[N+](=O)[O-]): reverse of the nitration of the aromatic ring with nitric acid, 1.032, 0.970
CNC(Cl)(C(N)=O)P(C)c1cccc(P(C)C)c1 + hydrogen chloride (Cl) -> CNC(C(N)=O)P(C)c1cccc(P(C)C)c1 + chlorine (ClCl): reverse of the chlorination of a saturated carbon, 1.308, 1.300
CNC(C(N)=O)P(C)c1cccc(P(C)CCl)c1 + hydrogen chloride (Cl) -> CNC(C(N)=O)P(C)c1cccc(P(C)C)c1 + chlorine (ClCl): reverse of the chlorination of a saturated carbon, 1.086, 1.065
CNC(C)(C)C1CC1(N)C(C)COC(=O)C1(C(F)(F)F)CC1 + hydrogen bromide (Br) -> CNC(C)(C)C1CC1(Br)C(C)COC(=O)C1(C(F)(F)F)CC1 + ammonia (N): reverse of the exchange of bromine for amino, -0.111, -0.137
CNC(C)(C)C1CC1(Br)C(C)C(Cl)OC(=O)C1(C(F)(F)F)CC1 + hydrogen chloride (Cl) -> CNC(C)(C)C1CC1(Br)C(C)COC(=O)C1(C(F)(F)F)CC1 + chlorine (ClCl): reverse of the chlorination of a saturated carbon, 1.142, 1.129
CNC(C)(C)c1c(C)ccc2c1C(C#N)C(C(C)O)C2 -> CNC(C)(C)c1c(C)ccc2c1C(C#N)C(C(C)=O)C2 + hydrogen ([H][H]): reverse of the hydrogenation of the C=O bond, 0.575, 0.185
ethane (CC) + CNC(C)c1c(C)ccc2c1C(C#N)C(C(C)=O)C2 -> CNC(C)(C)c1c(C)ccc2c1C(C#N)C(C(C)=O)C2 + methane (C): reverse of the exchange of groups with methane, 0.087, 0.212
CNC(C)N(C#CS(N)(=O)=O)c1c(OCC(F)(F)Cl)noc1F + hydrogen chloride (Cl) -> CNC(C)N(C#CS(N)(=O)=O)c1c(OCC(F)F)noc1F + chlorine (ClCl): reverse of the chlorination of a saturated carbon, 1.223, 1.211
CNC(C)N(C=CS(N)(=O)=O)c1c(OCC(F)F)noc1F -> CNC(C)N(C#CS(N)(=O)=O)c1c(OCC(F)F)noc1F + hydrogen ([H][H]): reverse of the hydrogenation of the C#C bond to C=C, 2.286, 1.890
CNC(C)N(C)C1CCCSC1C(=O)O + methanol (CO) -> CNC(C)N(C)C1CCCSC1C(=O)OC + water (O): reverse of the hydrolysis of the C(=O)-O bond, -0.311, -0.240
CNC(CCl)N(C)C1CCCSC1C(=O)OC + hydrogen chloride (Cl) -> CNC(C)N(C)C1CCCSC1C(=O)OC + chlorine (ClCl): reverse of the chlorination of a saturated carbon, 1.104, 1.080
CNC(Cl)(CO)C(O)c1nn[nH]n1 + hydrogen chloride (Cl) -> CNC(CO)C(O)c1nn[nH]n1 + chlorine (ClCl): reverse of the chlorination of a saturated carbon, 1.484, 1.455
C=C(NC)C(O)c1nn[nH]n1 + water (O) -> CNC(CO)C(O)c1nn[nH]n1: reverse of the loss of water, -0.166, 0.336
CNC(CO)C1CS1=O + water (O) -> CNC(CO)C1CS1 + hydrogen peroxide (OO): reverse of the oxidation of the sulfur atom with hydrogen peroxide, 2.114, 2.018
C=C(NC)C1CS1 + water (O) -> CNC(CO)C1CS1: reverse of the loss of water, -0.089, 0.384